Calculated vibrations (isolated molecules, harmonic)

**CC(=O)N/C=C/CBr, C5H8BrNO**

Vibrational wavenumbers, cm⁻¹: 16, 44, 65, 117, 134, 229, 304, 338, 406, 504, 518, 609, 627, 642, 834, 881, 958, 989, 1009, 1058, 1098, 1172, 1225, 1232, 1266, 1316, 1330, 1407, 1478, 1485, 1497, 1539, 1723, 1772, 3058, 3105, 3139, 3157, 3160, 3177, 3214, 3648
Zero-point energy: 79.3 kcal/mol
Entropy at 298.15 K (vibrations below 60 cm^-1 counted as 60): 419.3 J/(mol K)
Rotational constants (GHz): 5.119, 0.366, 0.362

**CC(=O)N/C=C\CBr, C5H8BrNO**

Vibrational wavenumbers, cm⁻¹: 33, 48, 63, 119, 156, 202, 292, 412, 449, 545, 590, 605, 633, 648, 764, 894, 973, 980, 1003, 1021, 1059, 1140, 1204, 1237, 1262, 1288, 1400, 1412, 1476, 1496, 1497, 1530, 1704, 1778, 3056, 3101, 3131, 3169, 3181, 3212, 3234, 3604
Zero-point energy: 79.5 kcal/mol
Entropy at 298.15 K (vibrations below 60 cm^-1 counted as 60): 415.9 J/(mol K)
Rotational constants (GHz): 2.700, 0.612, 0.520

**C/C=C/CBr, C4H7Br**

Vibrational wavenumbers, cm⁻¹: 80, 148, 209, 275, 311, 488, 623, 792, 873, 943, 990, 1069, 1101, 1108, 1201, 1237, 1330, 1342, 1420, 1486, 1490, 1501, 1722, 3036, 3099, 3102, 3124, 3143, 3157, 3174
Zero-point energy: 62.3 kcal/mol
Entropy at 298.15 K (vibrations below 60 cm^-1 counted as 60): 342.3 J/(mol K)
Rotational constants (GHz): 12.588, 1.060, 1.021

**C[Si](C)(C)/C=C\CBr, C6H13BrSi**

Vibrational wavenumbers, cm⁻¹: 32, 48, 122, 131, 140, 154, 170, 194, 205, 219, 243, 252, 408, 485, 586, 624, 678, 691, 702, 708, 743, 781, 787, 864, 865, 880, 903, 1011, 1031, 1146, 1233, 1254, 1290, 1293, 1300, 1396, 1456, 1458, 1460, 1467, 1471, 1476, 1490, 1647, 3027, 3028, 3028, 3106, 3109, 3109, 3110, 3112, 3113, 3114, 3116, 3144, 3180
Zero-point energy: 108.3 kcal/mol
Entropy at 298.15 K (vibrations below 60 cm^-1 counted as 60): 462.9 J/(mol K)
Rotational constants (GHz): 2.325, 0.469, 0.455

**ClC/C=C/CBr, C4H6BrCl**

Vibrational wavenumbers, cm⁻¹: 44, 83, 101, 255, 278, 408, 456, 639, 729, 812, 894, 923, 991, 1081, 1114, 1151, 1222, 1238, 1283, 1330, 1354, 1486, 1492, 1717, 3092, 3104, 3152, 3159, 3168, 3178
Zero-point energy: 57.1 kcal/mol
Entropy at 298.15 K (vibrations below 60 cm^-1 counted as 60): 372.2 J/(mol K)
Rotational constants (GHz): 11.574, 0.428, 0.420